## Conformers of C#C/C=C\S[C@@H](C=C)C1CCC1, calculated (gas phase, atoms numbered as in the SMILES, hydrogens last, ±0.4 kJ/mol)

conformer: shape | relative energy (kJ/mol)
1: C3-C4-S5-C6 177°; C4-S5-C6-C7 61°; S5-C6-C7-C8 -120°; S5-C6-C9-C10 172° | 0.00
2: C3-C4-S5-C6 -170°; C4-S5-C6-C7 -61°; S5-C6-C7-C8 119°; S5-C6-C9-C10 60° | 1.87
3: C3-C4-S5-C6 177°; C4-S5-C6-C7 62°; S5-C6-C7-C8 -119°; S5-C6-C9-C10 -174° | 4.45
4: C3-C4-S5-C6 -170°; C4-S5-C6-C7 -61°; S5-C6-C7-C8 119°; S5-C6-C9-C10 64° | 5.99
5: C3-C4-S5-C6 -175°; C4-S5-C6-C7 -66°; S5-C6-C7-C8 -117°; S5-C6-C9-C10 61° | 7.69